Calculated conformers (gas phase, atoms numbered as in the SMILES, hydrogens last, ±0.004 eV):

O=C(Nc1ccco1)N[C@@H]1N[C@@H](O)[C@H]2CCNC[C@@H]12:

| conformer | shape | relative energy (eV) |
| --- | --- | --- |
| 1 | O1-C2-N3-C4 -3°; C2-N3-C4-C5 8°; O1-C2-N9-C10 -9°; C2-N9-C10-N11 -158°; N11-C12-O13-H28 -83°; C12 on C14 axial; C10 on C19 equatorial | 0.000 |
| 2 | O1-C2-N3-C4 -164°; C2-N3-C4-C5 113°; O1-C2-N9-C10 -9°; C2-N9-C10-N11 -141°; N11-C12-O13-H28 72°; C12 on C14 equatorial; C10 on C19 axial | 0.003 |
| 3 | O1-C2-N3-C4 0°; C2-N3-C4-C5 96°; O1-C2-N9-C10 151°; C2-N9-C10-N11 69°; N11-C12-O13-H28 -176°; hydrogen bond N3-H···N11 2.05 Å | 0.046 |
| 4 | O1-C2-N3-C4 -2°; C2-N3-C4-C5 1°; O1-C2-N9-C10 -164°; C2-N9-C10-N11 -178°; N11-C12-O13-H28 -82°; C12 on C14 axial; C10 on C19 equatorial | 0.059 |
| 5 | O1-C2-N3-C4 1°; C2-N3-C4-C5 -3°; O1-C2-N9-C10 11°; C2-N9-C10-N11 -172°; N11-C12-O13-H28 -73° | 0.145 |

O=C(Nc1ccco1)N[C@@H]1N[C@H](O)[C@@H]2CCNC[C@@H]12:

| conformer | shape | relative energy (eV) |
| --- | --- | --- |
| 1 | O1-C2-N3-C4 -160°; C2-N3-C4-C5 118°; O1-C2-N9-C10 1°; C2-N9-C10-N11 64°; N11-C12-O13-H28 -40°; C12 on C14 equatorial; C10 on C19 equatorial; hydrogen bond O13-H···O1 1.86 Å | 0.000 |
| 2 | O1-C2-N3-C4 165°; C2-N3-C4-C5 91°; O1-C2-N9-C10 2°; C2-N9-C10-N11 -144°; N11-C12-O13-H28 32°; C12 on C14 equatorial; C10 on C19 equatorial | 0.008 |
| 3 | O1-C2-N3-C4 5°; C2-N3-C4-C5 -5°; O1-C2-N9-C10 152°; C2-N9-C10-N11 -67°; N11-C12-O13-H28 32°; C12 on C14 equatorial; C10 on C19 equatorial | 0.134 |
| 4 | O1-C2-N3-C4 159°; C2-N3-C4-C5 -118°; O1-C2-N9-C10 4°; C2-N9-C10-N11 -160°; N11-C12-O13-H28 177°; C12 on C14 equatorial; C10 on C19 equatorial | 0.142 |
| 5 | O1-C2-N3-C4 2°; C2-N3-C4-C5 -4°; O1-C2-N9-C10 8°; C2-N9-C10-N11 -165°; N11-C12-O13-H28 -178°; C12 on C14 equatorial; C10 on C19 equatorial | 0.145 |